# Calculated conformers (gas phase, atoms numbered as in the SMILES, hydrogens last, ±0.1 kcal/mol)

## CCS(=O)(=O)NCCN

conformer: shape, energy above the lowest (kcal/mol)
- 1: C1-C2-S3-O4 55°; C2-S3-N6-C7 108°; S3-N6-C7-C8 89°; N6-C7-C8-N9 56°; C7-C8-N9-H20 -160°, 0.00
- 2: C1-C2-S3-O4 -180°; C2-S3-N6-C7 94°; S3-N6-C7-C8 173°; N6-C7-C8-N9 -57°; C7-C8-N9-H20 -73°, 0.32
- 3: C1-C2-S3-O4 -62°; C2-S3-N6-C7 97°; S3-N6-C7-C8 172°; N6-C7-C8-N9 -58°; C7-C8-N9-H20 168°, 0.58
- 4: C1-C2-S3-O4 -174°; C2-S3-N6-C7 -147°; S3-N6-C7-C8 -65°; N6-C7-C8-N9 -46°; C7-C8-N9-H20 -152°, 0.86
- 5: C1-C2-S3-O4 -51°; C2-S3-N6-C7 69°; S3-N6-C7-C8 -103°; N6-C7-C8-N9 -54°; C7-C8-N9-H20 -72°, 0.91

## CCS(=O)(=O)NCF

- 1: C1-C2-S3-O4 175°; C2-S3-N6-C7 71°; S3-N6-C7-F8 -79°, 0.00
- 2: C1-C2-S3-O4 -67°; C2-S3-N6-C7 74°; S3-N6-C7-F8 -78°, 0.39
- 3: C1-C2-S3-O4 46°; C2-S3-N6-C7 91°; S3-N6-C7-F8 -97°, 1.05

16
CCS(=O)(=O)NCF conformer 1, 0.00 kcal/mol
C -1.1213 -0.6742 1.4847
C -0.8561 0.6568 0.8063
S 0.8444 0.8830 0.3624
O 0.9365 2.1085 -0.3603
O 1.6478 0.6150 1.5095
N 1.2101 -0.3126 -0.7071
C 0.6872 -0.3071 -2.0200
F -0.6337 -0.7621 -2.0587
H -0.4921 -0.7915 2.3637
H -2.1632 -0.7226 1.7938
H -0.9399 -1.5024 0.8018
H -1.0661 1.5013 1.4628
H -1.4272 0.7779 -0.1122
H 1.4122 -1.2014 -0.2767
H 1.2672 -0.9769 -2.6473
H 0.6943 0.7085 -2.4027

16
CCS(=O)(=O)NCF conformer 2, 0.39 kcal/mol
C 1.1983 -2.0932 -0.0850
C 0.1403 -1.0349 -0.3564
S 0.7760 0.5765 0.0194
O 0.9895 0.6472 1.4282
O 1.8097 0.8751 -0.9159
N -0.4384 1.6335 -0.3147
C -1.5680 1.7458 0.5283
F -2.4805 0.7088 0.3237
H 0.7926 -3.0767 -0.3123
H 2.0761 -1.9276 -0.7052
H 1.4996 -2.0757 0.9596
H -0.1530 -1.0104 -1.4051
H -0.7490 -1.1659 0.2572
H -0.5553 1.8276 -1.2969
H -2.0917 2.6715 0.3114
H -1.2464 1.6980 1.5636

16
CCS(=O)(=O)NCF conformer 3, 1.05 kcal/mol
C 0.0522 0.2296 1.8502
C -0.4856 -0.9661 1.0871
S 0.2228 -1.1663 -0.5249
O 1.6356 -0.9989 -0.4128
O -0.3611 -2.3367 -1.0929
N -0.3212 0.0780 -1.4416
C 0.3348 1.3193 -1.5825
F -0.1886 2.2858 -0.7241
H -0.1813 1.1622 1.3426
H -0.4005 0.2562 2.8394
H 1.1305 0.1528 1.9647
H -1.5635 -0.9248 0.9360
H -0.2495 -1.9073 1.5842
H -1.2064 -0.0795 -1.8926
H 0.1960 1.6997 -2.5903
H 1.3859 1.1961 -1.3424

## CCS(=O)(=O)NCNC(C)=O

- 1: C1-C2-S3-O4 51°; C2-S3-N6-C7 120°; S3-N6-C7-N8 67°; N6-C7-N8-C9 64°; C7-N8-C9-C10 -169°, 0.00
- 2: C1-C2-S3-O4 64°; C2-S3-N6-C7 -108°; S3-N6-C7-N8 -70°; N6-C7-N8-C9 -67°; C7-N8-C9-C10 171°, 0.32
- 3: C1-C2-S3-O4 66°; C2-S3-N6-C7 107°; S3-N6-C7-N8 70°; N6-C7-N8-C9 66°; C7-N8-C9-C10 -170°, 0.32
- 4: C1-C2-S3-O4 -51°; C2-S3-N6-C7 108°; S3-N6-C7-N8 -67°; N6-C7-N8-C9 -83°; C7-N8-C9-C10 175°, 3.09
- 5: C1-C2-S3-O4 49°; C2-S3-N6-C7 -94°; S3-N6-C7-N8 132°; N6-C7-N8-C9 -77°; C7-N8-C9-C10 178°, 3.17

## CCS(=O)(=O)NCS

- 1: C1-C2-S3-O4 -175°; C2-S3-N6-C7 109°; S3-N6-C7-S8 81°; N6-C7-S8-H17 -69°, 0.00
- 2: C1-C2-S3-O4 -63°; C2-S3-N6-C7 99°; S3-N6-C7-S8 83°; N6-C7-S8-H17 -68°, 0.19
- 3: C1-C2-S3-O4 46°; C2-S3-N6-C7 -98°; S3-N6-C7-S8 -179°; N6-C7-S8-H17 -63°, 1.82
- 4: C1-C2-S3-O4 -173°; C2-S3-N6-C7 110°; S3-N6-C7-S8 -178°; N6-C7-S8-H17 64°, 1.92
- 5: C1-C2-S3-O4 51°; C2-S3-N6-C7 -66°; S3-N6-C7-S8 -165°; N6-C7-S8-H17 64°, 2.05

17
CCS(=O)(=O)NCS conformer 1, 0.00 kcal/mol
C -1.5369 -0.0295 1.4194
C -0.8650 -1.2845 0.8945
S 0.6457 -0.9543 0.0349
O 1.1116 -2.1882 -0.5119
O 1.4700 -0.1593 0.8954
N 0.1700 -0.0166 -1.2353
C 0.5320 1.3908 -1.2422
S 2.2176 1.7660 -1.7994
H -1.8291 0.6256 0.6006
H -0.8703 0.5128 2.0861
H -2.4340 -0.2994 1.9725
H -1.4906 -1.8361 0.1954
H -0.5668 -1.9559 1.6999
H 0.3731 -0.5012 -2.0998
H -0.1273 1.9117 -1.9323
H 0.3821 1.7913 -0.2456
H 2.8178 1.2268 -0.7321

17
CCS(=O)(=O)NCS conformer 2, 0.19 kcal/mol
C 2.3058 -0.7775 1.0543
C 1.4579 0.1375 0.1852
S -0.2360 0.0737 0.6940
O -0.6956 -1.2664 0.4786
O -0.3521 0.6940 1.9754
N -0.9753 1.0821 -0.3770
C -1.6587 0.5022 -1.5199
S -3.3460 -0.0893 -1.2124
H 1.9557 -1.8046 0.9851
H 2.2646 -0.4638 2.0949
H 3.3408 -0.7392 0.7217
H 1.7561 1.1810 0.2609
H 1.4740 -0.1619 -0.8624
H -1.5115 1.7735 0.1302
H -1.7514 1.2631 -2.2908
H -1.0538 -0.3114 -1.9083
H -2.9744 -1.0931 -0.4095

17
CCS(=O)(=O)NCS conformer 3, 1.82 kcal/mol
C -1.3427 -1.6661 0.7307
C -1.4590 -0.1560 0.6542
S -0.8041 0.5129 -0.8470
O -1.2878 -0.2633 -1.9444
O -0.9954 1.9292 -0.7961
N 0.8075 0.1791 -0.7261
C 1.6832 1.2421 -0.2434
S 3.3963 0.6893 -0.2060
H -0.3006 -1.9752 0.6873
H -1.8769 -2.1302 -0.0941
H -1.7693 -2.0195 1.6673
H -2.4957 0.1810 0.6618
H -0.9340 0.3507 1.4638
H 1.1314 -0.2687 -1.5736
H 1.6705 2.1206 -0.8880
H 1.3589 1.5465 0.7475
H 3.2178 -0.2725 0.7063

17
CCS(=O)(=O)NCS conformer 4, 1.92 kcal/mol
C 0.6660 -0.1512 1.8411
C -0.6352 0.5759 1.5566
S -1.3957 0.0628 0.0432
O -2.5173 0.9160 -0.1893
O -1.5330 -1.3605 0.0830
N -0.2632 0.4384 -1.0977
C 0.4413 -0.6567 -1.7596
S 1.6622 -0.0156 -2.9197
H 0.5054 -1.2259 1.8868
H 1.0696 0.1788 2.7959
H 1.4045 0.0646 1.0707
H -0.5041 1.6531 1.4748
H -1.3918 0.3731 2.3146
H -0.6321 1.1307 -1.7364
H 0.9139 -1.2800 -1.0083
H -0.2210 -1.2862 -2.3534
H 2.4304 0.5830 -2.0023

## CCS(=O)(=O)NC[N+](=O)[O-]

- 1: C1-C2-S3-O4 49°; C2-S3-N6-C7 -87°; S3-N6-C7-N8 92°; N6-C7-N8-O9 179°, 0.00
- 2: C1-C2-S3-O4 -64°; C2-S3-N6-C7 -81°; S3-N6-C7-N8 90°; N6-C7-N8-O9 8°, 0.59
- 3: C1-C2-S3-O4 -51°; C2-S3-N6-C7 -111°; S3-N6-C7-N8 -77°; N6-C7-N8-O9 167°, 1.49
- 4: C1-C2-S3-O4 48°; C2-S3-N6-C7 -106°; S3-N6-C7-N8 -77°; N6-C7-N8-O9 167°, 1.57
- 5: C1-C2-S3-O4 -68°; C2-S3-N6-C7 -107°; S3-N6-C7-N8 -77°; N6-C7-N8-O9 -16°, 1.75

18
CCS(=O)(=O)NC[N+](=O)[O-] conformer 1, 0.00 kcal/mol
C -0.6082 1.8016 1.1796
C 0.3733 0.6660 1.4005
S 1.4061 0.3645 -0.0054
O 1.9507 1.6125 -0.4245
O 2.2249 -0.7664 0.2889
N 0.4221 -0.1117 -1.2353
C 0.0357 -1.4473 -1.4359
N -1.2768 -1.8330 -0.7480
O -1.6342 -2.9811 -0.9297
O -1.8617 -0.9922 -0.0884
H -1.1738 1.9729 2.0929
H -0.0832 2.7170 0.9179
H -1.3168 1.5524 0.3928
H -0.1210 -0.2748 1.6324
H 1.0877 0.8893 2.1936
H -0.0587 0.6278 -1.7191
H 0.7770 -2.1274 -1.0288
H -0.1431 -1.6700 -2.4832

18
CCS(=O)(=O)NC[N+](=O)[O-] conformer 2, 0.59 kcal/mol
C 1.5687 -0.7520 2.0729
C 0.9549 0.0027 0.9029
S 0.2575 -1.1425 -0.2548
O 1.3203 -1.9225 -0.7941
O -0.8918 -1.7367 0.3483
N -0.3127 -0.2559 -1.5188
C -1.5606 0.3927 -1.4822
N -1.5038 1.8248 -0.9483
O -0.4118 2.3266 -0.7460
O -2.5835 2.3622 -0.7902
H 2.3671 -1.4062 1.7317
H 1.9820 -0.0380 2.7818
H 0.8181 -1.3511 2.5828
H 0.1507 0.6644 1.2184
H 1.6924 0.5863 0.3548
H 0.3932 0.0770 -2.1554
H -1.9911 0.5024 -2.4733
H -2.2496 -0.1340 -0.8304

18
CCS(=O)(=O)NC[N+](=O)[O-] conformer 3, 1.49 kcal/mol
C -1.0583 1.8063 0.9268
C -0.5991 0.6502 1.7955
S -0.2255 -0.8089 0.8687
O -1.3337 -1.0858 0.0105
O 0.3022 -1.7770 1.7702
N 1.0349 -0.3223 -0.1019
C 0.8018 -0.2022 -1.4959
N 0.7796 -1.5369 -2.2260
O 0.3452 -1.5000 -3.3624
O 1.2328 -2.5082 -1.6525
H -0.2639 2.1260 0.2546
H -1.3246 2.6521 1.5568
H -1.9290 1.5247 0.3394
H 0.2982 0.8812 2.3664
H -1.3760 0.3249 2.4876
H 1.8747 -0.8282 0.1467
H 1.6002 0.3544 -1.9793
H -0.1597 0.2496 -1.7055

18
CCS(=O)(=O)NC[N+](=O)[O-] conformer 4, 1.57 kcal/mol
C -2.4892 0.1105 -0.8268
C -1.1563 -0.3066 -1.4183
S -0.0478 -0.9866 -0.2193
O -0.7523 -1.9548 0.5535
O 1.1776 -1.2855 -0.8888
N 0.2357 0.3000 0.7962
C 1.4945 0.9488 0.7168
N 2.6164 0.1832 1.4033
O 3.7423 0.5669 1.1458
O 2.3097 -0.6989 2.1817
H -2.3537 0.8826 -0.0723
H -3.1270 0.5091 -1.6130
H -2.9884 -0.7403 -0.3704
H -1.2622 -1.1033 -2.1548
H -0.6234 0.5201 -1.8863
H -0.0703 0.0750 1.7332
H 1.8214 1.0724 -0.3085
H 1.4731 1.9074 1.2278

## CN(C)CNS(=O)(=O)CBr

- 1: C1-N2-C4-N5 -62°; N2-C4-N5-S6 -120°; C4-N5-S6-O7 173°; N5-S6-C9-Br10 -56°, 0.00
- 2: C1-N2-C4-N5 65°; N2-C4-N5-S6 -117°; C4-N5-S6-O7 -10°; N5-S6-C9-Br10 56°, 0.38
- 3: C1-N2-C4-N5 -166°; N2-C4-N5-S6 -154°; C4-N5-S6-O7 -178°; N5-S6-C9-Br10 -55°, 0.89
- 4: C1-N2-C4-N5 -72°; N2-C4-N5-S6 -80°; C4-N5-S6-O7 -155°; N5-S6-C9-Br10 -178°, 1.20
- 5: C1-N2-C4-N5 -72°; N2-C4-N5-S6 170°; C4-N5-S6-O7 141°; N5-S6-C9-Br10 61°, 1.48